## Calculated torsional profiles (gas phase, the rest relaxed at each angle, atoms numbered as in the SMILES, hydrogens last, ±0.4 kJ/mol)

### C1=CC[C@@H](c2ccccc2)CC1

C3-C4-C5-C6 angle (degrees)  energy (kJ/mol)
0                            5
30                           3
60                           0
90                           1
120                          4
150                          10
180                          5
210                          3
240                          0
270                          1
300                          4
330                          10

### CN(C)[C@@H]1CO1

C1-N2-C4-C5 angle (degrees)  energy (kJ/mol)
0                            12
30                           8
60                           16
90                           23
120                          8
150                          0
180                          7
210                          20
240                          11
270                          4
300                          12
330                          20

### C#CCC1C=CC=C1

C2-C3-C4-C5 angle (degrees)  energy (kJ/mol)
0                            23
30                           12
60                           0
90                           7
120                          18
150                          9
180                          0
210                          9
240                          18
270                          7
300                          0
330                          12

### O=C1NC[C@@H]1C1CCC1

C4-C5-C6-C7 angle (degrees)  energy (kJ/mol)
0                            19
30                           13
60                           3
90                           9
120                          16
150                          11
180                          3
210                          7
240                          16
270                          9
300                          0
330                          6